Bonds broken and formed (calculated, gas phase, 298.15 K, bond dissociation enthalpies in kJ/mol, from a machine-learned potential, ±2 kJ/mol)

C=CCC1CCC(CF)C1 + ClCl → Cl + C=CCC1CCC(CF)C1Cl
Broken: H-C in C=CCC1CCC(CF)C1 406.0, Cl-Cl in ClCl 242.0
Formed: H-Cl in Cl 431.1, C-Cl in C=CCC1CCC(CF)C1Cl 352.5
ΔH = 648.0 - 783.6 = -135.6 kJ/mol